# Vibrations (calculated, isolated molecules, harmonic)

## O=[N+]([O-])[C@@H]1[C@@H](Cc2nccnn2)C[C@@H]2C[C@H]3CCCCC[C@@H]3[C@H]21, C17H24N4O2

Harmonic vibrations (cm^-1): 19, 36, 45, 54, 58, 68, 92, 111, 138, 150, 191, 201, 205, 266, 282, 297, 324, 366, 373, 376, 383, 398, 421, 441, 475, 502, 517, 535, 588, 632, 634, 648, 680, 716, 767, 770, 798, 811, 825, 858, 862, 872, 884, 895, 901, 917, 945, 951, 973, 996, 1003, 1013, 1020, 1028, 1044, 1051, 1056, 1065, 1074, 1087, 1094, 1108, 1112, 1132, 1137, 1145, 1162, 1171, 1178, 1197, 1213, 1228, 1233, 1244, 1262, 1269, 1284, 1289, 1292, 1294, 1307, 1317, 1323, 1331, 1333, 1346, 1358, 1362, 1368, 1374, 1380, 1387, 1394, 1395, 1400, 1404, 1408, 1412, 1437, 1451, 1484, 1486, 1491, 1496, 1499, 1502, 1504, 1510, 1576, 1600, 1605, 2987, 2998, 3004, 3013, 3016, 3019, 3022, 3026, 3029, 3043, 3050, 3055, 3056, 3058, 3065, 3072, 3079, 3086, 3095, 3101, 3104, 3116, 3181, 3210
Zero-point energy: 253.7 kcal/mol
Entropy at 298.15 K (vibrations below 60 cm^-1 counted as 60): 608.5 J/(mol K)
Rotational constants (GHz): 0.531, 0.152, 0.139

## C=C[C@@H](OC/C=C/CF)c1ccncc1, C12H14FNO

Harmonic vibrations (cm^-1): 16, 23, 48, 72, 81, 94, 159, 179, 203, 207, 234, 248, 277, 335, 382, 409, 515, 535, 586, 615, 676, 684, 728, 736, 761, 825, 872, 889, 905, 949, 977, 984, 991, 1002, 1006, 1007, 1020, 1040, 1046, 1050, 1088, 1101, 1129, 1152, 1179, 1228, 1240, 1254, 1272, 1279, 1294, 1307, 1321, 1324, 1352, 1379, 1420, 1436, 1445, 1450, 1510, 1511, 1528, 1615, 1645, 1692, 1744, 2967, 2979, 3010, 3044, 3086, 3158, 3169, 3171, 3175, 3179, 3183, 3186, 3202, 3257
Zero-point energy: 148.7 kcal/mol
Entropy at 298.15 K (vibrations below 60 cm^-1 counted as 60): 514.6 J/(mol K)
Rotational constants (GHz): 0.911, 0.293, 0.251